**Torsional profiles (computed, gas phase, the rest relaxed at each angle, atoms numbered as in the SMILES, hydrogens last, ±0.4 kJ/mol)**

CC(=O)O[C@@H]1CC1=O:

C2-O4-C5-C6 angle (degrees)  energy (kJ/mol)
0                            19
60                           2
120                          13
180                          3
240                          2
300                          4

C=Cc1cc[nH]n1:

C1-C2-C3-C4 angle (degrees)  energy (kJ/mol)
0                            0
60                           14
120                          15
180                          4
240                          15
300                          14

C#CCc1cc(-c2ccccc2)[nH]n1:

C5-C6-C7-C8 angle (degrees)  energy (kJ/mol)
0                            2
60                           5
120                          5
180                          2
240                          5
300                          5

C[Si](C)(C)c1cccs1:

C1-Si2-C5-C6 angle (degrees)  energy (kJ/mol)
0                             0
60                            1
120                           0
180                           1
240                           0
300                           1

Oc1cccs1:

H7-O1-C2-C3 angle (degrees)  energy (kJ/mol)
0                            0
60                           4
120                          3
180                          1
240                          3
300                          4

COc1ccc(-c2ccco2)cc1:

C5-C6-C7-C8 angle (degrees)  energy (kJ/mol)
0                            1
60                           10
120                          10
180                          0
240                          10
300                          10